## Calculated conformers (gas phase, atoms numbered as in the SMILES, hydrogens last, ±0.4 kJ/mol)

### COC(=O)[C@H](O)[C@H](O)C[C@H]1CO1

conformer: shape, energy above the lowest (kJ/mol)
- 1: C1-O2-C3-O4 -1°; O2-C3-C5-O6 -171°; C3-C5-O6-H17 -44°; C3-C5-C7-O8 175°; C5-C7-O8-H19 -36°; hydrogen bond O6-H···O12 1.96 Å; hydrogen bond O8-H···O6 2.16 Å, 0.00
- 2: C1-O2-C3-O4 -2°; O2-C3-C5-O6 -11°; C3-C5-O6-H17 -43°; C3-C5-C7-O8 177°; C5-C7-O8-H19 -34°; hydrogen bond O6-H···O12 1.97 Å; hydrogen bond O8-H···O6 2.12 Å, 1.72
- 3: C1-O2-C3-O4 4°; O2-C3-C5-O6 -97°; C3-C5-O6-H17 -81°; C3-C5-C7-O8 61°; C5-C7-O8-H19 -50°; hydrogen bond O6-H···O8 2.29 Å; hydrogen bond O8-H···O4 1.94 Å, 3.78
- 4: C1-O2-C3-O4 -1°; O2-C3-C5-O6 -117°; C3-C5-O6-H17 -84°; C3-C5-C7-O8 70°; C5-C7-O8-H19 -58°; hydrogen bond O6-H···O8 2.17 Å; hydrogen bond O8-H···O4 2.11 Å, 6.64
- 5: C1-O2-C3-O4 0°; O2-C3-C5-O6 -32°; C3-C5-O6-H17 38°; C3-C5-C7-O8 -64°; C5-C7-O8-H19 59°; hydrogen bond O8-H···O4 2.02 Å, 7.39

### COC(=O)[C@H](O)[C@H](O)C[C@@H]1CO1

- 1: C1-O2-C3-O4 2°; O2-C3-C5-O6 180°; C3-C5-O6-H17 9°; C3-C5-C7-O8 49°; C5-C7-O8-H19 54°; hydrogen bond O6-H···O4 2.00 Å, 0.00
- 2: C1-O2-C3-O4 2°; O2-C3-C5-O6 -174°; C3-C5-O6-H17 4°; C3-C5-C7-O8 56°; C5-C7-O8-H19 54°; hydrogen bond O6-H···O4 2.01 Å, 0.82
- 3: C1-O2-C3-O4 0°; O2-C3-C5-O6 -176°; C3-C5-O6-H17 -6°; C3-C5-C7-O8 177°; C5-C7-O8-H19 -50°; hydrogen bond O6-H···O4 2.06 Å; hydrogen bond O8-H···O6 2.24 Å, 1.19
- 4: C1-O2-C3-O4 2°; O2-C3-C5-O6 -173°; C3-C5-O6-H17 2°; C3-C5-C7-O8 58°; C5-C7-O8-H19 54°; hydrogen bond O6-H···O4 2.01 Å, 3.54
- 5: C1-O2-C3-O4 -2°; O2-C3-C5-O6 42°; C3-C5-O6-H17 -78°; C3-C5-C7-O8 72°; C5-C7-O8-H19 -86°; hydrogen bond O6-H···O8 2.21 Å; hydrogen bond O8-H···O12 1.96 Å, 7.21